## Calculated conformers of Cc1nnc([C@@H](O)c2cc3ccccc3cc2P(C)C)s1 (gas phase, atoms numbered as in the SMILES, hydrogens last, ±0.4 kJ/mol)

| conformer | shape | energy above the lowest (kJ/mol) |
| --- | --- | --- |
| 1 | N4-C5-C6-O7 -150°; C5-C6-O7-H26 61°; C5-C6-C8-C9 115°; C16-C17-P18-C19 37° | 0.0 |
| 2 | N4-C5-C6-O7 -2°; C5-C6-O7-H26 -2°; C5-C6-C8-C9 -86°; C16-C17-P18-C19 4°; hydrogen bond O7-H···N4 2.00 Å | 3.2 |
| 3 | N4-C5-C6-O7 25°; C5-C6-O7-H26 -21°; C5-C6-C8-C9 113°; C16-C17-P18-C19 86°; hydrogen bond O7-H···N4 2.11 Å | 3.5 |